Conformers of C[C@@H]1CCC[C@H]1C(=O)O (calculated, gas phase, atoms numbered as in the SMILES, hydrogens last, ±0.4 kJ/mol)

conformer: shape | ΔE (kJ/mol)
1: C5-C6-C7-O8 13°; C6-C7-O9-H21 -177° | 0.0
2: C5-C6-C7-O8 19°; C6-C7-O9-H21 -177° | 2.5
3: C5-C6-C7-O8 108°; C6-C7-O9-H21 -1° | 20.5
4: C5-C6-C7-O8 -140°; C6-C7-O9-H21 -4° | 24.3
5: C5-C6-C7-O8 -116°; C6-C7-O9-H21 1° | 28.0